## Enthalpies of homolysis of CC(C)(C)C(N)C(=O)OCC(=O)O, calculated (gas phase, 298.15 K, some bonds left out, ±0.02 eV)

bond: radicals formed | enthalpy of homolysis (eV)
- C-C: C[C](C)C (tert-butyl radical) + N[CH]C(=O)OCC(=O)O | 2.915
- C-N: CC(C)(C)[CH]C(=O)OCC(=O)O + [NH2] (amino radical) | 3.500
- C-H: CC(C)(C)[C](N)C(=O)OCC(=O)O + [H] (hydrogen atom) | 3.519
- C-C: [CH3] (methyl radical) + C[C](C)C(N)C(=O)OCC(=O)O | 3.718
- C-C: CC(C)(C)[CH]N + O=[C]OCC(=O)O | 3.834
- C-C: [CH2]OC(=O)C(N)C(C)(C)C + O=[C]O | 3.902
- C-H: CC(C)(C)C(N)C(=O)O[CH]C(=O)O + [H] (hydrogen atom) | 4.034
- C-O: CC(C)(C)C(N)[C]=O + [O]CC(=O)O | 4.352
- N-H: CC(C)(C)C([NH])C(=O)OCC(=O)O + [H] (hydrogen atom) | 4.367
- C-H: [CH2]C(C)(C)C(N)C(=O)OCC(=O)O + [H] (hydrogen atom) | 4.431
- C-O: CC(C)(C)C(N)C(=O)OC[C]=O + [OH] (hydroxyl radical) | 4.737
- O-H: CC(C)(C)C(N)C(=O)OCC([O])=O + [H] (hydrogen atom) | 4.831